# Calculated geometry (isolated molecules, Å, at the energy minimum)

## NCC[C@@H](N)CC(F)(F)F, C5H11F3N2

21
C5H11F3N2
H 0.0517 -3.2099 -1.8804
H -1.5356 -2.1901 -0.2277
C 0.8000 2.6435 0.2622
C 0.0352 0.2210 -0.0312
F 1.6499 2.5358 -0.7671
H 1.4897 1.0089 1.3576
F 1.3355 3.5147 1.1264
H -0.1831 -1.6162 -2.0358
N -1.2995 0.4327 -0.5827
F -0.3174 3.2159 -0.2180
C 0.0794 -1.1183 0.6980
H -1.9884 0.4495 0.1599
N 0.2241 -2.3205 -1.4327
H -0.2383 -3.2075 0.3895
H 1.1140 -1.3200 0.9800
C 0.5404 1.3149 0.9165
H -0.5043 -1.0462 1.6221
H 0.7260 0.1634 -0.8738
H -1.3604 1.3238 -1.0549
H -0.1693 1.4807 1.7280
C -0.4496 -2.2762 -0.1359

Rotational constants (GHz): 2.760, 0.603, 0.596

## Clc1cnc(-c2ccccc2)cn1, C10H7ClN2

20
C10H7ClN2
C 0.9121 -2.2382 1.5919
H 0.6183 -0.2021 2.1774
C 0.1139 -1.4271 -0.9453
Cl -1.3698 5.0739 -0.9165
H -0.3331 3.0323 -2.6187
C 0.4679 -2.7497 -0.7168
H -0.1908 -1.0988 -1.9283
C -0.4490 2.6376 -1.6191
C 0.5533 -0.9149 1.3670
N -0.1004 1.3778 -1.4011
C 0.8662 -3.1596 0.5519
C 0.1459 -0.4990 0.0975
C -0.7784 1.7139 0.8482
C -0.2469 0.9012 -0.1553
N -1.1249 2.9847 0.6371
H 0.4327 -3.4617 -1.5290
H 1.1445 -4.1890 0.7272
C -0.9482 3.4335 -0.5886
H 1.2358 -2.5464 2.5758
H -0.9492 1.3314 1.8446

Rotational constants (GHz): 2.962, 0.312, 0.285

## C=CN1CCCC[C@@H]2CCO[C@H]21, C10H17NO

29
C10H17NO
H 3.1963 -0.4899 1.2207
C 0.1672 1.2282 1.5181
H -1.7507 1.7285 -2.1649
C 1.5251 -1.1943 0.0693
H 1.8082 -0.9632 2.1761
H -0.3595 -1.3834 1.0987
C -0.7950 2.3939 -0.3868
H 1.8637 -0.7411 -0.8680
H 2.0271 1.5888 0.5142
H -2.3034 -1.8086 -2.1337
H -2.7974 -2.2814 -0.5020
H -0.2589 0.1944 -1.4959
N -0.5722 1.1964 0.2700
C -2.0364 -1.7556 -1.0766
C 2.1067 -0.4413 1.2614
H 1.9119 -2.2157 0.0784
C 1.6779 1.0181 1.3790
O -2.0362 -0.3943 -0.6404
C 0.0049 -1.2379 0.0780
H 2.1638 1.4468 2.2589
H -0.0205 2.2061 1.9589
C -1.3557 2.5546 -1.5939
H -0.0577 -2.3698 -1.7502
C -0.6222 -2.3018 -0.8187
H -0.6297 -3.2870 -0.3575
C -0.6716 -0.0005 -0.4914
H -0.2497 0.4964 2.2133
H -1.4608 3.5515 -1.9902
H -0.4752 3.2623 0.1752

Rotational constants (GHz): 1.091, 1.024, 0.600

## N#CCNC(=O)NCc1ccccc1, C10H11N3O

25
C10H11N3O
C 1.0960 -1.2492 -0.2918
C -0.2001 -2.4083 -1.9680
C -2.4379 2.7869 1.2361
H -2.8649 3.5358 0.5733
H -1.1551 -2.7611 -2.3314
C -2.3640 3.3505 2.5959
H -3.0914 1.9193 1.2543
H 3.0891 -2.4209 -2.7788
H 0.9048 -3.2175 -3.6238
H -0.4490 3.0832 0.6878
H 1.0426 1.4738 0.1599
C 1.1644 -0.4568 0.9880
C 0.9590 -2.6667 -2.6956
H 0.5937 -0.9441 1.7744
N -1.1525 2.3647 0.7308
H 3.2077 -1.1685 -0.6528
O -1.4493 0.2860 1.6221
H -1.0308 -1.5071 -0.2003
C -0.1338 -1.7060 -0.7720
H 2.1986 -0.3712 1.3183
C 2.2503 -1.5127 -1.0239
C 2.1852 -2.2192 -2.2217
C -0.7080 1.1047 1.1132
N 0.6168 0.8864 0.8568
N -2.2714 3.8181 3.6490

Rotational constants (GHz): 2.188, 0.281, 0.268

## O=C(O)N(Cl)c1ccc([N+](=O)[O-])cc1, C7H5ClN2O4

19
C7H5ClN2O4
N -1.4702 -0.0175 -1.6540
H 2.7060 0.2236 0.2147
C -1.7194 1.1645 -2.3215
H -0.4589 -1.3229 2.6255
H -1.1159 2.9094 -2.4198
O 3.2897 -0.4040 2.4407
C 1.6626 -0.0299 0.3126
N 2.1290 -0.7428 2.6174
H -2.0595 -1.0043 0.7396
C -0.5654 -0.1990 -0.5733
C -1.0205 -0.7323 0.6299
O -0.8721 2.1285 -1.9099
C 1.1907 -0.5547 1.5050
C -0.1352 -0.9162 1.6809
O 1.6905 -1.2254 3.6508
Cl -2.5791 -1.2591 -1.9582
H 1.1187 0.5302 -1.6837
C 0.7763 0.1371 -0.7398
O -2.5670 1.3150 -3.1569

Rotational constants (GHz): 1.560, 0.300, 0.266

## COc1cc(C(C)(F)F)sc1NN, C7H10F2N2OS

23
C7H10F2N2OS
C 2.8834 1.5848 -0.6945
N -2.3202 1.7384 -2.4554
C -1.0330 -2.8457 1.8913
H -1.9817 -2.8155 1.3597
H 3.5053 2.2099 -1.3260
H 2.7434 2.0665 0.2747
S -1.5868 -0.3290 -0.2315
F -1.4147 -0.7926 2.9302
H 3.3667 0.6169 -0.5536
H -0.3115 -3.4031 1.3004
C 0.7005 0.7215 -0.7056
H -0.3475 1.8912 -2.7506
C -0.5709 0.6564 -1.2139
C 0.8565 -0.0222 0.4951
H -1.1730 -3.3241 2.8573
C -0.5293 -1.4447 2.1095
H -2.9546 0.9913 -2.7015
N -1.0060 1.2000 -2.4221
H -2.5832 2.0838 -1.5372
C -0.3028 -0.6357 0.8743
F 0.6474 -1.4971 2.8001
O 1.6479 1.4406 -1.3723
H 1.7641 -0.0917 1.0718

Rotational constants (GHz): 1.003, 0.491, 0.356